## Acidities (computed, isolated molecules, 298.15 K, machine-learned potential, ±0.03 eV)

### O=S(=O)(c1ccccc1)C1CCCC2CCC21

ion formed: atom, deprotonation enthalpy (eV)
O=S(=O)(c1ccccc1)[C-]1CCCC2CCC12: C, 15.725

### O=S(=O)(c1ccccc1)C1CCCCCCO1

O=S(=O)(c1ccccc1)[C-]1CCCCCCO1: C, 15.741

### O=S(=O)(c1ccccc1Cl)C1CCC1OC(CO)c1ccc[nH]1

O=S(=O)(c1ccccc1Cl)C1CCC1OC(CO)c1ccc[n-]1: N, 14.969
O=S(=O)(c1ccccc1Cl)[C-]1CCC1OC(CO)c1ccc[nH]1: C, 15.228
O=S(=O)(c1ccccc1Cl)C1CCC1OC(C[O-])c1ccc[nH]1: O, 15.614